## Calculated enthalpies of homolysis of C#CC1CCCC(C)C1 (isolated molecules, 298.15 K, machine-learned potential, ±2 kJ/mol)

bond,radicals formed,enthalpy of homolysis (kJ/mol)
C-H,C#C[C]1CCCC(C)C1 + hydrogen atom ([H]),365
C-C,C#CC1C[CH]CCC1 + methyl radical ([CH3]),374
C-H,C#CC1CCC[C](C)C1 + hydrogen atom ([H]),407
C-H,C#CC1C[CH]CC(C)C1 + hydrogen atom ([H]),414
C-H,C#CC1CC[CH]C(C)C1 + hydrogen atom ([H]),416
C-H,C#CC1[CH]CCC(C)C1 + hydrogen atom ([H]),419
C-H,C#CC1[CH]C(C)CCC1 + hydrogen atom ([H]),420
C-H,C#CC1CCCC([CH2])C1 + hydrogen atom ([H]),427
C-C,[C]#C + CC1C[CH]CCC1,521
C-H,[C]#CC1CCCC(C)C1 + hydrogen atom ([H]),557